Geometry and vibrations of CC(=O)C[C@@H]1C=C[C@@H](NC(C)=O)C=C1, C11H15NO2 (calculated, gas phase, Å, at the energy minimum):

Vibrational wavenumbers, cm⁻¹: 21, 29, 46, 50, 75, 81, 110, 137, 160, 201, 259, 334, 345, 378, 443, 456, 470, 480, 516, 579, 597, 620, 636, 657, 758, 763, 807, 842, 892, 916, 951, 978, 986, 999, 1008, 1013, 1027, 1058, 1064, 1100, 1124, 1132, 1183, 1189, 1217, 1218, 1261, 1296, 1343, 1364, 1373, 1389, 1402, 1406, 1415, 1445, 1454, 1474, 1480, 1486, 1494, 1535, 1686, 1731, 1744, 1773, 3019, 3024, 3044, 3055, 3057, 3068, 3115, 3139, 3148, 3153, 3162, 3164, 3179, 3185, 3633
Zero-point energy: 638 kJ/mol
Entropy at 298.15 K (vibrations below 60 cm^-1 counted as 60): 517.8 J/(mol K)
Rotational constants (GHz): 2.350, 0.256, 0.250

29
C11H15NO2
C -4.083 1.434 2.471
C -3.038 0.394 2.164
O -3.285 -0.792 2.198
C -1.658 0.916 1.821
C -0.705 -0.153 1.278
C 0.698 0.372 1.264
C 1.438 0.499 0.164
C 0.967 0.089 -1.202
N 1.892 -0.870 -1.799
C 2.980 -0.462 -2.508
C 3.926 -1.557 -2.935
O 3.179 0.708 -2.784
C -0.409 -0.500 -1.180
C -1.146 -0.624 -0.075
H -4.324 1.980 1.558
H -3.702 2.160 3.189
H -4.979 0.958 2.857
H -1.750 1.744 1.114
H -1.250 1.350 2.740
H -0.766 -1.000 1.969
H 1.110 0.678 2.220
H 2.443 0.898 0.217
H 1.000 0.954 -1.867
H 1.851 -1.821 -1.476
H 4.145 -1.432 -3.992
H 3.531 -2.555 -2.760
H 4.858 -1.440 -2.385
H -0.793 -0.852 -2.130
H -2.128 -1.076 -0.132